# Conformers (computed, isolated molecules, atoms numbered as in the SMILES, hydrogens last, from a machine-learned potential, ±0.1 kcal/mol)

## CC(=O)c1cc(C(C)C)ccn1

| conformer | shape | energy above the lowest (kcal/mol) |
| --- | --- | --- |
| 1 | C1-C2-C4-C5 180°; C5-C6-C7-C8 -62° | 0.00 |
| 2 | C1-C2-C4-C5 180°; C5-C6-C7-C8 117° | 0.11 |
| 3 | C1-C2-C4-C5 4°; C5-C6-C7-C8 62° | 5.96 |
| 4 | C1-C2-C4-C5 -4°; C5-C6-C7-C8 118° | 6.05 |

## CS(=O)(=O)CC(=O)c1cccc(S(C)(=O)=O)c1

| conformer | shape | energy above the lowest (kcal/mol) |
| --- | --- | --- |
| 1 | C1-S2-C5-C6 -63°; S2-C5-C6-O7 89°; C5-C6-C8-C9 -173°; C11-C12-S13-C14 -102° | 0.00 |
| 2 | C1-S2-C5-C6 -66°; S2-C5-C6-O7 88°; C5-C6-C8-C9 -172°; C11-C12-S13-C14 -101° | 0.03 |
| 3 | C1-S2-C5-C6 -65°; S2-C5-C6-O7 84°; C5-C6-C8-C9 19°; C11-C12-S13-C14 96° | 1.12 |

## COc1c(Cl)c[nH]c1[C@@H]([C@@H]1CCO[C@@H](O)C1)P(C)C

| conformer | shape | energy above the lowest (kcal/mol) |
| --- | --- | --- |
| 1 | C1-O2-C3-C4 -74°; N7-C8-C9-C10 -84°; C8-C9-C10-C11 61°; O13-C14-O15-H32 -58°; C8-C9-P17-C18 171°; C9 on C10 equatorial; O15 on C14 axial | 0.00 |
| 2 | C1-O2-C3-C4 76°; N7-C8-C9-C10 128°; C8-C9-C10-C11 -62°; O13-C14-O15-H32 -56°; C8-C9-P17-C18 147°; C9 on C10 equatorial; O15 on C14 axial | 2.59 |
| 3 | C1-O2-C3-C4 54°; N7-C8-C9-C10 139°; C8-C9-C10-C11 -55°; O13-C14-O15-H32 -57°; C8-C9-P17-C18 -64°; C9 on C10 equatorial; O15 on C14 axial | 2.64 |
| 4 | C1-O2-C3-C4 -75°; N7-C8-C9-C10 133°; C8-C9-C10-C11 -147°; O13-C14-O15-H32 -57°; C8-C9-P17-C18 60°; C9 on C10 equatorial; O15 on C14 axial | 3.45 |
| 5 | C1-O2-C3-C4 -71°; N7-C8-C9-C10 -67°; C8-C9-C10-C11 -60°; O13-C14-O15-H32 88°; C8-C9-P17-C18 147°; C9 on C10 equatorial; O15 on C14 axial | 4.48 |

## COc1c(Cl)c[nH]c1[C@@H]([C@@H]1CCO[C@H](O)C1)P(C)C

| conformer | shape | energy above the lowest (kcal/mol) |
| --- | --- | --- |
| 1 | C1-O2-C3-C4 -73°; N7-C8-C9-C10 -83°; C8-C9-C10-C11 60°; O13-C14-O15-H32 52°; C8-C9-P17-C18 68°; C9 on C10 equatorial; O15 on C14 equatorial | 0.00 |
| 2 | C1-O2-C3-C4 71°; N7-C8-C9-C10 -80°; C8-C9-C10-C11 64°; O13-C14-O15-H32 -57°; C8-C9-P17-C18 168°; C9 on C10 equatorial; O15 on C14 equatorial | 0.24 |
| 3 | C1-O2-C3-C4 74°; N7-C8-C9-C10 -48°; C8-C9-C10-C11 -53°; O13-C14-O15-H32 52°; C8-C9-P17-C18 -51°; C9 on C10 equatorial; O15 on C14 equatorial | 0.97 |
| 4 | C1-O2-C3-C4 73°; N7-C8-C9-C10 103°; C8-C9-C10-C11 66°; O13-C14-O15-H32 -55°; C8-C9-P17-C18 167°; C9 on C10 equatorial; O15 on C14 equatorial | 1.95 |

## COc1c(Cl)c[nH]c1[C@@H]([C@H]1CCO[C@@H](O)C1)P(C)C

| conformer | shape | energy above the lowest (kcal/mol) |
| --- | --- | --- |
| 1 | C1-O2-C3-C4 71°; N7-C8-C9-C10 -78°; C8-C9-C10-C11 -59°; O13-C14-O15-H32 -52°; C8-C9-P17-C18 168°; C9 on C10 equatorial; O15 on C14 equatorial | 0.00 |
| 2 | C1-O2-C3-C4 75°; N7-C8-C9-C10 -63°; C8-C9-C10-C11 177°; O13-C14-O15-H32 -53°; C8-C9-P17-C18 45°; C9 on C10 equatorial; O15 on C14 equatorial | 0.49 |
| 3 | C1-O2-C3-C4 74°; N7-C8-C9-C10 125°; C8-C9-C10-C11 174°; O13-C14-O15-H32 -54°; C8-C9-P17-C18 147°; C9 on C10 equatorial; O15 on C14 equatorial | 1.58 |
| 4 | C1-O2-C3-C4 76°; N7-C8-C9-C10 -63°; C8-C9-C10-C11 -179°; O13-C14-O15-H32 -59°; C8-C9-P17-C18 50° | 3.21 |
| 5 | C1-O2-C3-C4 75°; N7-C8-C9-C10 -46°; C8-C9-C10-C11 -179°; O13-C14-O15-H32 -59°; C8-C9-P17-C18 -55° | 3.35 |

## COc1c(Cl)c[nH]c1[C@@H]([C@H]1CCO[C@H](O)C1)P(C)C

| conformer | shape | energy above the lowest (kcal/mol) |
| --- | --- | --- |
| 1 | C1-O2-C3-C4 -71°; N7-C8-C9-C10 85°; C8-C9-C10-C11 -67°; O13-C14-O15-H32 59°; C8-C9-P17-C18 153°; C9 on C10 equatorial; O15 on C14 axial | 0.00 |
| 2 | C1-O2-C3-C4 77°; N7-C8-C9-C10 134°; C8-C9-C10-C11 176°; O13-C14-O15-H32 -108°; C8-C9-P17-C18 46°; C9 on C10 equatorial; O15 on C14 axial | 0.72 |
| 3 | C1-O2-C3-C4 -68°; N7-C8-C9-C10 -59°; C8-C9-C10-C11 84°; O13-C14-O15-H32 59°; C8-C9-P17-C18 -40°; C9 on C10 equatorial; O15 on C14 axial | 0.89 |
| 4 | C1-O2-C3-C4 50°; N7-C8-C9-C10 125°; C8-C9-C10-C11 88°; O13-C14-O15-H32 56°; C8-C9-P17-C18 -41°; C9 on C10 equatorial; O15 on C14 axial | 2.01 |
| 5 | C1-O2-C3-C4 53°; N7-C8-C9-C10 130°; C8-C9-C10-C11 90°; O13-C14-O15-H32 57°; C8-C9-P17-C18 -42°; C9 on C10 equatorial; O15 on C14 axial | 2.01 |